## Computed tautomers (gas phase, 298.15 K, ±0.4 to 1 kcal/mol)

tautomer A: tautomer B, ΔH (A to B) (kcal/mol), ΔG (A to B) (kcal/mol), B at equilibrium (%)
NC(=O)C1OC1CF: N=C(O)C1OC1CF, 11.9, 12.2, <1
NC(=O)C1OC1CF: NC(O)=C1OC1CF, 37.3, 36.9, <1
CC(=O)C1(NC(=O)c2ccccc2)OC1C(=O)CN(C)CB(O)O: C=C(O)C1(N=C(O)c2ccccc2)OC1C(O)=CN(C)CB(O)O, 30.8, 31.3, <1
CC(=O)C1(NC(=O)c2ccccc2)OC1C(=O)CN(C)CB(O)O: C=C(O)C1(N=C(O)c2ccccc2)OC1=C(O)CN(C)CB(O)O, 43.1, 43.4, <1
CC(=O)C1(NC(=O)c2ccccc2)OC1C(=O)CN(C)CB(O)O: CC(=O)C1(NC(=O)c2ccccc2)OC1=C(O)CN(C)CB(O)O, 23.5, 23.0, <1
CC(=O)C1(NC(=O)c2ccccc2)OC1C(=O)CN(C)CB(O)O: C=C(O)C1(N=C(O)c2ccccc2)OC1C(=O)CN(C)CB(O)O, 20.5, 21.7, <1
c1ccc(Cc2ccn[nH]2)cc1: c1ccc(Cc2cc[nH]n2)cc1, -0.2, -0.2, 58